Enthalpies of isomers (computed, gas phase, 298.15 K, machine-learned potential, ±0.009 eV):

C4H9BBrNO2

isomer: enthalpy above the lowest of these (eV)
CN(/C=C/Br)CB(O)O: 0.000
CN(/C=C\Br)CB(O)O: 0.043

C5H5ClO4

O=C1OC[C@H](C(=O)O)[C@@H]1Cl: 0.000
O=C(O)[C@@H]1COC(=O)[C@H]1Cl: 0.008

C9H12O3

OC[C@H](C[C@@H]1CO1)c1ccco1: 0.000
OC[C@H](C[C@H]1CO1)c1ccco1: 0.001

C14H19NO

C=C[C@H](COC)C[C@@H](C=C)c1ccncc1: 0.000
C=C[C@H](COC)C[C@H](C=C)c1ccncc1: 0.022